A molecule relaxed and distorted, calculated positions (Å). Atoms in the order of the SMILES, hydrogens last

## CS(=O)(=O)/C=C/C=C\C=C\c1ccc(Cl)cc1

Relaxed:
atom,x (Å),y (Å),z (Å)
C1,0.883,0.812,-5.417
S2,0.955,1.937,-4.055
O3,1.948,1.455,-3.140
O4,1.045,3.262,-4.594
C5,-0.618,1.769,-3.305
C6,-0.724,1.218,-2.089
C7,-1.974,1.088,-1.376
C8,-2.101,0.555,-0.138
C9,-1.030,0.047,0.685
C10,-1.253,-0.484,1.903
C11,-0.243,-1.011,2.817
C12,-0.660,-1.645,3.992
C13,0.256,-2.168,4.896
C14,1.610,-2.051,4.626
Cl15,2.764,-2.690,5.744
C16,2.057,-1.421,3.470
C17,1.132,-0.906,2.575
H18,1.827,0.922,-5.946
H19,0.770,-0.198,-5.036
H20,0.055,1.091,-6.063
H21,-1.449,2.183,-3.862
H22,0.190,0.864,-1.628
H23,-2.864,1.444,-1.878
H24,-3.095,0.502,0.291
H25,-0.019,0.103,0.303
H26,-2.278,-0.540,2.255
H27,-1.718,-1.733,4.200
H28,-0.074,-2.658,5.801
H29,3.116,-1.334,3.280
H30,1.494,-0.410,1.686

0.278 eV higher:
atom,x (Å),y (Å),z (Å)
C1,0.894,0.914,-5.454
S2,0.955,1.937,-4.055
O3,1.948,1.455,-3.140
O4,1.045,3.262,-4.594
C5,-0.618,1.769,-3.305
C6,-0.724,1.218,-2.089
C7,-1.974,1.088,-1.376
C8,-2.101,0.555,-0.138
C9,-1.030,0.047,0.685
C10,-1.253,-0.484,1.903
C11,-0.243,-1.011,2.817
C12,-0.660,-1.645,3.992
C13,0.256,-2.168,4.896
C14,1.610,-2.051,4.626
Cl15,2.764,-2.690,5.744
C16,2.057,-1.421,3.470
C17,1.132,-0.906,2.575
H18,1.827,0.922,-5.946
H19,0.770,-0.198,-5.036
H20,0.055,1.091,-6.063
H21,-1.449,2.183,-3.862
H22,0.190,0.864,-1.628
H23,-2.864,1.444,-1.878
H24,-3.095,0.502,0.291
H25,-0.019,0.103,0.303
H26,-2.278,-0.540,2.255
H27,-1.718,-1.733,4.200
H28,-0.074,-2.658,5.801
H29,3.116,-1.334,3.280
H30,1.494,-0.410,1.686